Isomers, computed (gas phase, 298.15 K)

C11H18F2O (±0.2 kcal/mol)

isomer	relative enthalpy (kcal/mol)
C[C@@H]1CC[C@@]2(C(F)F)CC[C@@H]2C[C@H]1O	5.5
C[C@@H]1CC[C@]2(C(F)F)CC[C@@H]2C[C@@H]1O	1.6
C[C@@H]1CC[C@@]2(C(F)F)CC[C@H]2C[C@H]1O	0.2
C[C@@H]1CC[C@@]2(C(F)F)CC[C@H]2C[C@@H]1O	0.0

C7H11ClO3 (±0.2 kcal/mol)

isomer	relative enthalpy (kcal/mol)
O=C(O)[C@@H]1CC[C@H](Cl)C[C@@H]1O	1.7
O=C(O)[C@@H]1CC[C@@H](Cl)C[C@H]1O	0.5
O=C(O)[C@@H]1CC[C@H](Cl)C[C@H]1O	0.4
O=C(O)[C@@H]1CC[C@@H](Cl)C[C@@H]1O	0.0

C7H9NO (±0.19 kcal/mol)

isomer	relative enthalpy (kcal/mol)
C=C(C)[C@@H]1O[C@H]1CC#N	0.4
C=C(C)[C@@H]1O[C@@H]1CC#N	0.0

C13H11NS (±0.7 kcal/mol)

isomer	relative enthalpy (kcal/mol)
CSc1cc(C#Cc2ccccc2)c[nH]1	36.4
C#CCc1ccc(-c2ccc(N)cc2)s1	36.1
CC#Cc1ccc(-c2ccc(N)cc2)s1	28.8
C(=C\c1cccs1)/C=N/c1ccccc1	19.3
N#CCc1ccc(Cc2ccccc2)s1	7.1
N#CC[C@@H](c1ccccc1)c1cccs1	6.7
N#C[C@@H](Cc1cccs1)c1ccccc1	5.8
N#CCCc1cccc(-c2cccs2)c1	1.3
CCc1ccc(-c2ccc(C#N)cc2)s1	0.0

C8H12O4S (±0.2 kcal/mol)

isomer	relative enthalpy (kcal/mol)
CO[C@@](O)(Cc1ccco1)[S@@](C)=O	0.9
CO[C@@](O)(Cc1ccco1)[S@](C)=O	0.0

C6H5N5S (±0.2 kcal/mol)

isomer	relative enthalpy (kcal/mol)
C(=C\c1cnn[nH]1)/c1ncsn1	2.0
C(=C/c1cnn[nH]1)/c1ncsn1	0.0